Computed tautomers (gas phase, 298.15 K, ±0.016 to 0.03 eV):

| tautomer A | tautomer B | ΔH (A to B) (eV) | ΔG (A to B) (eV) |
| --- | --- | --- | --- |
| CN(C)c1cn[nH]n1 | CN(C)c1cnn[nH]1 | 0.257 | 0.257 |
| CN(C)c1c[nH]nn1 | CN(C)c1cnn[nH]1 | 0.084 | 0.079 |
| CC(=O)OC(=O)C=C1C=CNC=C1 | CC(=O)OC(=O)Cc1ccncc1 | -0.449 | -0.462 |
| CC(=O)OC(O)=Cc1ccncc1 | CC(=O)OC(=O)Cc1ccncc1 | -0.564 | -0.571 |
| C=C(O)OC(=O)Cc1ccncc1 | CC(=O)OC(=O)Cc1ccncc1 | -0.826 | -0.859 |
| C=C(O)OC(=O)C=C1C=CNC=C1 | CC(=O)OC(=O)Cc1ccncc1 | -1.224 | -1.265 |
| CSC1C=C(O)N(C2CC2)C1 | CSC1CC(=O)N(C2CC2)C1 | -1.068 | -1.087 |
| OC(CCc1ccccc1)=Nc1cccc(Br)c1 | O=C(CCc1ccccc1)Nc1cccc(Br)c1 | -0.507 | -0.503 |
| OC(=CCc1ccccc1)Nc1cccc(Br)c1 | O=C(CCc1ccccc1)Nc1cccc(Br)c1 | -1.083 | -1.055 |
| COC(O)=C1CC(=O)N(c2ccccc2)C1 | COC(=O)C1CC(=O)N(c2ccccc2)C1 | -1.151 | -1.123 |
| COC(=O)C1C=C(O)N(c2ccccc2)C1 | COC(=O)C1CC(=O)N(c2ccccc2)C1 | -1.199 | -1.191 |
| COC(O)=C1C=C(O)N(c2ccccc2)C1 | COC(=O)C1CC(=O)N(c2ccccc2)C1 | -2.221 | -2.179 |
| COC(=O)ONC1CC1=C(C)O | COC(=O)ONC1CC1C(C)=O | -1.010 | -1.004 |
| C=C(O)C1CC1NOC(=O)OC | COC(=O)ONC1CC1C(C)=O | -0.640 | -0.654 |
| NCCC(O)C=C(N)O | NCCC(O)CC(N)=O | -0.937 | -0.946 |
| N=C(O)CC(O)CCN | NCCC(O)CC(N)=O | -0.630 | -0.631 |
| C=C(O)NC(C)CCOC(=C)O | CC(=O)NC(C)CCOC(C)=O | -2.290 | -2.282 |
| C=C(O)OCCC(C)N=C(C)O | CC(=O)NC(C)CCOC(C)=O | -1.815 | -1.858 |
| C=C(O)OCCC(C)NC(C)=O | CC(=O)NC(C)CCOC(C)=O | -1.165 | -1.182 |
| C=C(O)NC(C)CCOC(C)=O | CC(=O)NC(C)CCOC(C)=O | -1.208 | -1.176 |